## Heats of reaction (calculated, isolated molecules, 298.15 K, ±0.7 kcal/mol)

| reaction | type | heat of reaction (kcal/mol) | ΔG (kcal/mol) |
| --- | --- | --- | --- |
| CCCNS(=O)(=O)CC(=O)O → CCCNS(C)(=O)=O + O=C=O | loss of carbon dioxide | -9.6 | -20.4 |
| CCCNS(=O)(=O)CC(=O)O + CO → CCCNS(=O)(=O)CC(=O)OC + O | esterification with methanol | -5.9 | -4.3 |
| CCCNS(=O)(=O)CC(=O)O + CN → CCCNS(=O)(=O)CC(=O)NC + O | condensation of the acid with methylamine | -9.7 | -8.6 |
| CCCNS(=O)(=O)CC(=O)O + C → CC(=O)O + CCCNS(C)(=O)=O | exchange of groups with methane | -0.5 | -3.3 |